Calculated conformers (isolated molecules, atoms numbered as in the SMILES, hydrogens last, ±0.1 kcal/mol)

FC(F)[C@@H]1C=C(C2CCC2)C1:

conformer: shape | energy above the lowest (kcal/mol)
1: F1-C2-C4-C5 -70°; C5-C6-C7-C8 -123° | 0.00
2: F1-C2-C4-C5 171°; C5-C6-C7-C8 -5° | 0.10
3: F1-C2-C4-C5 171°; C5-C6-C7-C8 131° | 0.67
4: F1-C2-C4-C5 52°; C5-C6-C7-C8 130° | 0.80
5: F1-C2-C4-C5 -69°; C5-C6-C7-C8 134° | 1.52

FC(F)[C@@H]1C=C(c2ccccc2)C1:

1: F1-C2-C4-C5 171°; C5-C6-C7-C8 179° | 0.00
2: F1-C2-C4-C5 171°; C5-C6-C7-C8 180° | 0.90